Heats of reaction (calculated, gas phase, 298.15 K, from a machine-learned potential, ±0.04 eV)

reaction: type, heat of reaction (eV)
O=C(NCO)C1CCCC1 + methane (C) → methylcyclopentane (CC1CCCC1) + O=CNCO: exchange of groups with methane, 0.410
O=C(NCO)C1CCCC1 + chlorine (ClCl) → O=C(NCO)C1(Cl)CCCC1 + hydrogen chloride (Cl): chlorination of a saturated carbon, -1.409
O=C(NCO)C1CCCC1 + chlorine (ClCl) → O=C(NC(O)Cl)C1CCCC1 + hydrogen chloride (Cl): chlorination of a saturated carbon, -1.376
O=C(NCO)C1CCCC1 + water (O) → NCO + carboxycyclopentane (O=C(O)C1CCCC1): hydrolysis of the C(=O)-N bond, 0.261
O=C(NCO)C1CCCC1 → O=CNC(=O)C1CCCC1 + hydrogen ([H][H]): loss of hydrogen from the alcohol, 0.441
O=C(NCO)c1nnns1 + chlorine (ClCl) → O=C(NC(O)Cl)c1nnns1 + hydrogen chloride (Cl): chlorination of a saturated carbon, -1.307
O=C(NCO)c1nnns1 + methane (C) → Cc1nnns1 + O=CNCO: exchange of groups with methane, 0.242
O=C(NCO)c1nnns1 + water (O) → NCO + O=C(O)c1nnns1: hydrolysis of the C(=O)-N bond, 0.487
O=C(NCO)c1nnns1 → O=CNC(=O)c1nnns1 + hydrogen ([H][H]): loss of hydrogen from the alcohol, 0.537
O=C(NCOC(=O)n1cnnc1CCO)Nc1ccn[nH]1 → C=Cc1nncn1C(=O)OCNC(=O)Nc1ccn[nH]1 + water (O): loss of water, 0.499
O=C(NCOC(=O)n1cnnc1CCO)Nc1ccn[nH]1 + nitric acid (O[N+](=O)[O-]) → O=C(NCOC(=O)n1cnnc1CCO)Nc1[nH]ncc1[N+](=O)[O-] + water (O): nitration of the aromatic ring with nitric acid, -1.322
O=C(NCOC(=O)n1cnnc1CCO)Nc1ccn[nH]1 + water (O) → NCOC(=O)n1cnnc1CCO + O=C(O)Nc1ccn[nH]1: hydrolysis of the C(=O)-N bond, 0.216
O=C(NCOC(=O)n1cnnc1CCO)Nc1ccn[nH]1 + nitric acid (O[N+](=O)[O-]) → O=C(NCOC(=O)n1cnnc1CCO)Nc1cc([N+](=O)[O-])n[nH]1 + water (O): nitration of the aromatic ring with nitric acid, -1.083
O=C(NCOC(=O)n1cnnc1CCO)Nc1ccn[nH]1 + chlorine (ClCl) → O=C(NCOC(=O)n1cnnc1CC(O)Cl)Nc1ccn[nH]1 + hydrogen chloride (Cl): chlorination of a saturated carbon, -1.419
O=C(NCOC(=O)n1cnnc1CCO)Nc1ccn[nH]1 → O=CCc1nncn1C(=O)OCNC(=O)Nc1ccn[nH]1 + hydrogen ([H][H]): loss of hydrogen from the alcohol, 0.832
O=C(NCOC(=O)n1cnnc1CCO)Nc1ccn[nH]1 + methane (C) → CCc1nncn1C(=O)OCNC(=O)Nc1ccn[nH]1 + methanol (CO): exchange of groups with methane, 0.325
O=C(NCOC(=O)n1cnnc1CCO)Nc1ccn[nH]1 + methane (C) → ethanol (CCO) + Cc1nncn1C(=O)OCNC(=O)Nc1ccn[nH]1: exchange of groups with methane, 0.249
O=C(NCc1cc[nH]c1)C1CCCCCC1 + chlorine (ClCl) → O=C(NCc1cc[nH]c1)C1CCCC(Cl)CC1 + hydrogen chloride (Cl): chlorination of a saturated carbon, -1.414
O=C(NCc1cc[nH]c1)C1CCCCCC1 + nitric acid (O[N+](=O)[O-]) → O=C(NCc1c[nH]c([N+](=O)[O-])c1)C1CCCCCC1 + water (O): nitration of the aromatic ring with nitric acid, -1.373
O=C(NCc1cc[nH]c1)C1CCCCCC1 + nitric acid (O[N+](=O)[O-]) → O=C(NCc1c[nH]cc1[N+](=O)[O-])C1CCCCCC1 + water (O): nitration of the aromatic ring with nitric acid, -1.452
O=C(NCc1cc[nH]c1)C1CCCCCC1 + chlorine (ClCl) → O=C(NCc1cc[nH]c1)C1(Cl)CCCCCC1 + hydrogen chloride (Cl): chlorination of a saturated carbon, -1.433
O=C(NCc1cc[nH]c1)C1CCCCCC1 + chlorine (ClCl) → O=C(NCc1c[nH]c(Cl)c1)C1CCCCCC1 + hydrogen chloride (Cl): chlorination of the aromatic ring, -1.180
O=C(NCc1cc[nH]c1)C1CCCCCC1 + methane (C) → CNC(=O)C1CCCCCC1 + Cc1cc[nH]c1: exchange of groups with methane, 0.208
O=C(NCc1cc[nH]c1)C1CCCCCC1 + water (O) → NCc1cc[nH]c1 + O=C(O)C1CCCCCC1: hydrolysis of the C(=O)-N bond, 0.297
O=C(NCc1cc[nH]c1)C1CCCCCC1 + chlorine (ClCl) → O=C(NCc1c[nH]cc1Cl)C1CCCCCC1 + hydrogen chloride (Cl): chlorination of the aromatic ring, -1.241
O=C(NCc1ccncc1)c1nn[nH]n1 + chlorine (ClCl) → O=C(NC(Cl)c1ccncc1)c1nn[nH]n1 + hydrogen chloride (Cl): chlorination of a saturated carbon, -1.222
O=C(NCc1ccncc1)c1nn[nH]n1 + chlorine (ClCl) → O=C(NCc1ccnc(Cl)c1)c1nn[nH]n1 + hydrogen chloride (Cl): chlorination of the aromatic ring, -1.337
O=C(NCc1ccncc1)c1nn[nH]n1 + nitric acid (O[N+](=O)[O-]) → O=C(NCc1ccncc1[N+](=O)[O-])c1nn[nH]n1 + water (O): nitration of the aromatic ring with nitric acid, -1.218
O=C(NCc1ccncc1)c1nn[nH]n1 + water (O) → NCc1ccncc1 + O=C(O)c1nn[nH]n1: hydrolysis of the C(=O)-N bond, 0.480
O=C(NCc1ccncc1)c1nn[nH]n1 + methane (C) → CNC(=O)c1nn[nH]n1 + Cc1ccncc1: exchange of groups with methane, 0.131
O=C(NCc1ccncc1)c1nn[nH]n1 + nitric acid (O[N+](=O)[O-]) → O=C(NCc1ccnc([N+](=O)[O-])c1)c1nn[nH]n1 + water (O): nitration of the aromatic ring with nitric acid, -1.249
O=C(NCc1ccncc1)c1nn[nH]n1 + chlorine (ClCl) → O=C(NCc1ccncc1Cl)c1nn[nH]n1 + hydrogen chloride (Cl): chlorination of the aromatic ring, -1.283
O=C(NCc1ccncc1C(F)(F)F)c1ncncc1F + nitric acid (O[N+](=O)[O-]) → O=C(NCc1cc([N+](=O)[O-])ncc1C(F)(F)F)c1ncncc1F + water (O): nitration of the aromatic ring with nitric acid, -1.140
O=C(NCc1ccncc1C(F)(F)F)c1ncncc1F + methane (C) → Cc1ncncc1F + O=CNCc1ccncc1C(F)(F)F: exchange of groups with methane, 0.187
O=C(NCc1ccncc1C(F)(F)F)c1ncncc1F + chlorine (ClCl) → O=C(NCc1ccncc1C(F)(F)F)c1nc(Cl)ncc1F + hydrogen chloride (Cl): chlorination of the aromatic ring, -1.227
O=C(NCc1ccncc1C(F)(F)F)c1ncncc1F + methane (C) → CNC(=O)c1ncncc1F + Cc1ccncc1C(F)(F)F: exchange of groups with methane, 0.148
O=C(NCc1ccncc1C(F)(F)F)c1ncncc1F + water (O) → NCc1ccncc1C(F)(F)F + O=C(O)c1ncncc1F: hydrolysis of the C(=O)-N bond, 0.466
O=C(NCc1ccncc1C(F)(F)F)c1ncncc1F + chlorine (ClCl) → O=C(NC(Cl)c1ccncc1C(F)(F)F)c1ncncc1F + hydrogen chloride (Cl): chlorination of a saturated carbon, -1.126
O=C(NCc1ccncc1C(F)(F)F)c1ncncc1F + chlorine (ClCl) → O=C(NCc1ccnc(Cl)c1C(F)(F)F)c1ncncc1F + hydrogen chloride (Cl): chlorination of the aromatic ring, -1.061
O=C(NCc1ccncc1C(F)(F)F)c1ncncc1F + nitric acid (O[N+](=O)[O-]) → O=C(NCc1ccnc([N+](=O)[O-])c1C(F)(F)F)c1ncncc1F + water (O): nitration of the aromatic ring with nitric acid, -0.904